## Reaction enthalpies from bond strengths, calculated (gas phase, 298.15 K, bond dissociation enthalpies in kJ/mol, from a machine-learned potential, ±3 kJ/mol)

CC(=O)OC(CN)C(=O)NCN(C)C + C (methane) -> CCNC(=O)C(CN)OC(C)=O + CNC (dimethylamine): ΔH 9 kJ/mol
  broken: C-N in CC(=O)OC(CN)C(=O)NCN(C)C 314, C-H in C (methane) 438
  formed: C-C in CCNC(=O)C(CN)OC(C)=O 350, N-H in CNC (dimethylamine) 393